# Computed enthalpies of isomers of C15H20ClN3O2 (isolated molecules, 298.15 K, from a machine-learned potential, ±0.04 eV)

| isomer | relative enthalpy (eV) |
| --- | --- |
| Cl[C@@H]1CO[C@@H]2C[C@H](OC[C@@H]3CNc4cnccc43)N[C@@H]2C1 | 0.000 |
| C#CCC(=O)[C@@H]1c2ncn([C@H](N)Cl)c2[C@H](C(C)C)C[C@@H]1O | 0.770 |